Distorted molecules: calculated forces (eV/Å, ±0.009) and positions (Å); atoms in the order of the SMILES, hydrogens last

**O=C(Cc1ccccc1)OP(=O)(O)O**

Energy above the relaxed shape: 1.373 eV

| atom | Fx (eV/Å) | Fy (eV/Å) | Fz (eV/Å) | x (Å) | y (Å) | z (Å) |
| --- | --- | --- | --- | --- | --- | --- |
| O1 | 0.750 | -3.638 | -7.800 | 1.319 | 0.996 | 2.410 |
| C2 | -0.477 | 1.941 | 6.466 | 1.441 | 0.413 | 1.090 |
| C3 | -0.016 | 0.280 | 0.591 | 1.410 | 1.174 | -0.203 |
| C4 | -0.144 | -0.064 | -0.006 | 0.085 | 0.932 | -0.888 |
| C5 | 0.016 | -0.006 | -0.001 | -0.053 | -0.091 | -1.824 |
| C6 | -0.004 | 0.035 | 0.018 | -1.285 | -0.336 | -2.421 |
| C7 | 0.031 | 0.014 | 0.017 | -2.390 | 0.437 | -2.080 |
| C8 | -0.006 | 0.012 | -0.002 | -2.259 | 1.456 | -1.142 |
| C9 | 0.022 | 0.032 | 0.018 | -1.027 | 1.701 | -0.547 |
| O10 | -0.110 | 1.654 | 0.357 | 1.574 | -0.920 | 0.876 |
| P11 | -0.065 | -0.282 | 0.894 | 1.237 | -2.039 | 2.014 |
| O12 | 0.005 | 0.076 | -0.131 | 1.669 | -3.347 | 1.581 |
| O13 | 0.051 | -0.010 | -0.117 | -0.315 | -1.851 | 2.231 |
| O14 | -0.018 | -0.365 | -0.308 | 1.863 | -1.477 | 3.323 |
| H15 | 0.039 | -0.056 | 0.071 | 2.228 | 0.825 | -0.830 |
| H16 | -0.003 | 0.010 | -0.021 | 1.548 | 2.227 | 0.028 |
| H17 | 0.011 | -0.014 | -0.004 | 0.804 | -0.696 | -2.085 |
| H18 | 0.006 | -0.011 | -0.009 | -1.380 | -1.126 | -3.151 |
| H19 | -0.014 | -0.014 | -0.008 | -3.347 | 0.251 | -2.545 |
| H20 | 0.024 | -0.014 | -0.010 | -3.114 | 2.060 | -0.872 |
| H21 | -0.004 | -0.016 | 0.012 | -0.925 | 2.492 | 0.184 |
| H22 | -0.003 | 0.006 | 0.011 | -0.824 | -2.463 | 1.691 |
| H23 | -0.089 | 0.431 | -0.041 | 1.718 | -0.515 | 3.380 |

**C[Si](C)(C)/C(=C\c1ccncc1)C1CC1**

Energy above the relaxed shape: 0.293 eV

| atom | Fx (eV/Å) | Fy (eV/Å) | Fz (eV/Å) | x (Å) | y (Å) | z (Å) |
| --- | --- | --- | --- | --- | --- | --- |
| C1 | 0.009 | 0.001 | 0.021 | 2.737 | -0.410 | 1.383 |
| Si2 | -0.001 | -0.017 | 0.012 | 1.179 | 0.430 | 0.772 |
| C3 | 0.017 | 0.006 | 0.017 | 0.116 | 0.796 | 2.263 |
| C4 | -0.001 | 0.018 | 0.003 | 1.682 | 2.012 | -0.091 |
| C5 | 0.062 | 0.005 | 0.006 | 0.374 | -0.767 | -0.450 |
| C6 | -0.075 | -0.169 | 0.020 | -0.941 | -0.933 | -0.674 |
| C7 | 0.656 | 1.429 | -0.574 | -2.034 | -0.117 | -0.117 |
| C8 | 0.070 | 0.322 | -0.081 | -3.098 | -0.712 | 0.564 |
| C9 | 0.004 | -0.050 | 0.005 | -4.110 | 0.086 | 1.077 |
| N10 | 0.324 | -0.054 | -0.182 | -4.149 | 1.416 | 0.945 |
| C11 | 1.410 | 0.018 | -0.870 | -3.144 | 1.978 | 0.271 |
| C12 | -5.078 | -3.355 | 3.558 | -2.019 | 1.307 | -0.317 |
| C13 | -0.021 | 0.001 | -0.046 | 1.347 | -1.652 | -1.166 |
| C14 | 0.029 | 0.018 | 0.024 | 1.071 | -2.207 | -2.533 |
| C15 | -0.036 | 0.019 | -0.001 | 2.093 | -1.114 | -2.363 |
| H16 | 0.003 | 0.008 | -0.010 | 2.513 | -1.353 | 1.884 |
| H17 | -0.007 | -0.007 | -0.008 | 3.243 | 0.235 | 2.104 |
| H18 | -0.001 | 0.000 | -0.004 | 3.435 | -0.614 | 0.571 |
| H19 | -0.007 | -0.002 | 0.000 | -0.721 | 1.457 | 2.044 |
| H20 | 0.002 | 0.002 | -0.008 | -0.286 | -0.122 | 2.693 |
| H21 | -0.009 | -0.009 | -0.004 | 0.735 | 1.277 | 3.025 |
| H22 | -0.009 | 0.000 | 0.000 | 2.269 | 2.637 | 0.585 |
| H23 | 0.010 | -0.007 | 0.003 | 0.824 | 2.598 | -0.422 |
| H24 | 0.001 | -0.001 | -0.009 | 2.300 | 1.796 | -0.963 |
| H25 | 0.020 | -0.009 | 0.003 | -1.262 | -1.750 | -1.317 |
| H26 | 0.034 | 0.014 | -0.027 | -3.127 | -1.784 | 0.707 |
| H27 | 0.000 | 0.006 | 0.001 | -4.932 | -0.360 | 1.621 |
| H28 | -0.131 | 0.061 | 0.072 | -3.191 | 3.054 | 0.157 |
| H29 | 2.704 | 1.787 | -1.931 | -1.306 | 1.780 | -0.824 |
| H30 | 0.005 | -0.005 | 0.014 | 1.944 | -2.284 | -0.522 |
| H31 | -0.009 | 0.001 | 0.000 | 0.142 | -1.940 | -3.013 |
| H32 | 0.001 | -0.008 | -0.003 | 1.427 | -3.202 | -2.753 |
| H33 | 0.023 | -0.007 | -0.006 | 3.137 | -1.361 | -2.472 |
| H34 | 0.002 | -0.015 | 0.004 | 1.813 | -0.129 | -2.711 |

**C=C(C)[C@@H]1C=C[C@H]([N+](=O)[O-])C=C1**

Energy above the relaxed shape: 0.517 eV

| atom | Fx (eV/Å) | Fy (eV/Å) | Fz (eV/Å) | x (Å) | y (Å) | z (Å) |
| --- | --- | --- | --- | --- | --- | --- |
| C1 | 3.353 | 0.530 | 0.141 | 1.776 | -2.591 | 0.271 |
| C2 | -0.733 | 2.102 | -0.746 | 1.277 | -1.383 | 0.187 |
| C3 | -2.566 | 0.470 | 0.809 | 2.150 | -0.127 | 0.065 |
| C4 | 1.401 | -1.885 | 1.173 | -0.264 | -1.159 | 0.081 |
| C5 | -0.614 | 1.289 | 0.132 | -0.642 | -0.614 | -1.213 |
| C6 | -0.819 | 1.294 | -1.576 | -1.292 | 0.535 | -1.338 |
| C7 | 2.061 | -1.303 | -0.058 | -1.737 | 1.392 | -0.175 |
| N8 | -0.205 | 2.547 | 0.069 | -1.044 | 2.713 | -0.270 |
| O9 | 0.242 | -0.443 | -0.055 | 0.169 | 2.749 | -0.237 |
| O10 | 0.449 | -1.719 | 0.036 | -1.746 | 3.753 | -0.343 |
| C11 | -0.386 | 0.547 | 0.760 | -1.390 | 0.771 | 1.153 |
| C12 | -0.630 | 1.119 | 0.249 | -0.722 | -0.387 | 1.258 |
| H13 | -1.312 | -1.794 | 0.099 | 1.215 | -3.449 | 0.328 |
| H14 | -1.379 | 0.050 | -0.016 | 2.898 | -2.713 | 0.302 |
| H15 | 0.341 | -0.672 | -0.505 | 1.872 | 0.598 | 0.876 |
| H16 | 0.370 | -0.318 | 0.031 | 1.885 | 0.432 | -0.842 |
| H17 | 1.229 | -0.203 | -0.120 | 3.171 | -0.368 | 0.143 |
| H18 | 0.074 | 0.316 | -0.032 | -0.683 | -2.182 | 0.168 |
| H19 | 0.392 | -0.741 | -0.770 | -0.391 | -1.127 | -2.098 |
| H20 | 0.357 | -0.607 | 1.608 | -1.550 | 0.935 | -2.378 |
| H21 | -2.094 | 0.310 | -0.089 | -2.728 | 1.674 | -0.250 |
| H22 | 0.445 | -0.729 | -0.895 | -1.729 | 1.350 | 2.053 |
| H23 | 0.020 | -0.160 | -0.245 | -0.490 | -0.749 | 2.256 |

**FC(F)(F)[C@H]1O[C@H]1Oc1ccccc1**

Energy above the relaxed shape: 0.285 eV

| atom | Fx (eV/Å) | Fy (eV/Å) | Fz (eV/Å) | x (Å) | y (Å) | z (Å) |
| --- | --- | --- | --- | --- | --- | --- |
| F1 | -0.335 | -0.562 | 0.123 | 3.958 | 0.715 | 0.585 |
| C2 | -0.815 | -1.014 | 1.939 | 3.470 | -0.448 | 0.140 |
| F3 | 1.910 | 1.654 | -2.762 | 2.754 | -1.097 | 1.225 |
| F4 | -0.554 | 0.103 | 0.402 | 4.516 | -1.221 | -0.179 |
| C5 | -0.239 | -0.195 | 0.260 | 2.630 | -0.204 | -1.089 |
| O6 | 0.017 | 0.030 | -0.052 | 1.582 | -1.135 | -1.340 |
| C7 | -0.070 | -0.009 | 0.076 | 1.238 | 0.205 | -1.013 |
| O8 | -0.004 | 0.018 | -0.053 | 0.689 | 0.450 | 0.213 |
| C9 | 0.050 | 0.001 | 0.003 | -0.682 | 0.302 | 0.295 |
| C10 | -0.021 | 0.010 | 0.009 | -1.300 | 0.951 | 1.356 |
| C11 | 0.043 | 0.009 | 0.010 | -2.673 | 0.835 | 1.514 |
| C12 | -0.026 | -0.006 | -0.024 | -3.425 | 0.080 | 0.618 |
| C13 | 0.009 | 0.009 | 0.021 | -2.791 | -0.564 | -0.436 |
| C14 | -0.001 | -0.017 | -0.038 | -1.412 | -0.465 | -0.603 |
| H15 | 0.052 | -0.019 | 0.072 | 3.232 | 0.077 | -1.946 |
| H16 | 0.010 | -0.003 | -0.003 | 0.783 | 0.756 | -1.829 |
| H17 | 0.001 | -0.003 | 0.005 | -0.698 | 1.535 | 2.036 |
| H18 | -0.009 | -0.003 | 0.002 | -3.157 | 1.340 | 2.338 |
| H19 | -0.003 | -0.001 | -0.001 | -4.494 | -0.007 | 0.744 |
| H20 | -0.006 | -0.003 | -0.002 | -3.364 | -1.161 | -1.131 |
| H21 | -0.006 | 0.001 | 0.009 | -0.920 | -0.999 | -1.403 |

**COc1ccc(C#CCC(=O)O)cc1**

Energy above the relaxed shape: 0.218 eV

| atom | Fx (eV/Å) | Fy (eV/Å) | Fz (eV/Å) | x (Å) | y (Å) | z (Å) |
| --- | --- | --- | --- | --- | --- | --- |
| C1 | -0.021 | 0.029 | -0.001 | 1.944 | -2.239 | -3.919 |
| O2 | 0.005 | -0.014 | -0.017 | 2.587 | -1.849 | -2.721 |
| C3 | 0.017 | -0.003 | 0.017 | 1.821 | -1.239 | -1.781 |
| C4 | -0.032 | 0.009 | 0.011 | 0.465 | -0.963 | -1.927 |
| C5 | 0.009 | -0.013 | -0.013 | -0.222 | -0.331 | -0.894 |
| C6 | -0.003 | 0.018 | 0.002 | 0.425 | 0.029 | 0.286 |
| C7 | -0.011 | 0.002 | 0.014 | -0.294 | 0.678 | 1.337 |
| C8 | -0.067 | 0.008 | -0.020 | -0.922 | 1.223 | 2.212 |
| C9 | -0.184 | 0.131 | 0.216 | -1.689 | 1.878 | 3.260 |
| C10 | -1.226 | 0.320 | 0.053 | -3.146 | 2.065 | 2.905 |
| O11 | 0.320 | -0.122 | -0.103 | -3.689 | 1.739 | 1.888 |
| O12 | 5.825 | -0.716 | 1.529 | -3.866 | 2.682 | 3.901 |
| C13 | 0.026 | -0.015 | -0.004 | 1.791 | -0.256 | 0.417 |
| C14 | 0.023 | 0.010 | 0.021 | 2.481 | -0.882 | -0.602 |
| H15 | 0.003 | 0.000 | -0.006 | 2.708 | -2.706 | -4.530 |
| H16 | 0.003 | 0.003 | -0.001 | 1.145 | -2.957 | -3.723 |
| H17 | 0.015 | -0.025 | 0.011 | 1.533 | -1.375 | -4.446 |
| H18 | -0.002 | 0.000 | -0.007 | -0.066 | -1.230 | -2.826 |
| H19 | -0.012 | 0.002 | -0.002 | -1.275 | -0.115 | -1.004 |
| H20 | 0.003 | 0.010 | 0.013 | -1.281 | 2.863 | 3.492 |
| H21 | 0.001 | 0.006 | 0.013 | -1.650 | 1.309 | 4.191 |
| H22 | -4.671 | 0.355 | -1.719 | -4.710 | 2.771 | 3.643 |
| H23 | 0.002 | 0.001 | 0.000 | 2.304 | 0.019 | 1.327 |
| H24 | -0.024 | 0.005 | -0.005 | 3.534 | -1.107 | -0.510 |

**COCC(=S)OCC(N)=O**

Energy above the relaxed shape: 10.800 eV

| atom | Fx (eV/Å) | Fy (eV/Å) | Fz (eV/Å) | x (Å) | y (Å) | z (Å) |
| --- | --- | --- | --- | --- | --- | --- |
| C1 | -13.870 | -0.440 | 15.044 | 0.528 | -0.385 | 2.230 |
| O2 | 12.059 | -1.508 | -13.145 | 1.536 | -0.345 | 1.657 |
| C3 | 4.412 | 0.533 | -8.589 | 1.304 | -1.456 | 0.754 |
| C4 | 15.397 | 24.150 | 13.481 | 0.090 | -1.554 | -0.633 |
| S5 | -13.167 | -20.222 | -9.682 | -0.579 | -2.576 | -1.093 |
| O6 | 1.193 | -3.894 | 0.180 | 0.075 | -0.034 | -0.820 |
| C7 | -3.233 | -6.035 | -1.531 | -0.929 | 0.243 | -1.667 |
| C8 | -1.072 | 11.196 | 0.798 | -1.200 | 1.566 | -1.713 |
| N9 | 2.892 | -2.776 | 2.228 | -0.409 | 2.425 | -0.931 |
| O10 | -0.447 | -2.364 | -0.852 | -2.056 | 2.224 | -2.317 |
| H11 | -0.992 | -0.294 | -1.330 | 0.642 | 0.296 | 3.168 |
| H12 | 1.345 | 0.826 | -0.882 | -0.564 | -0.397 | 1.906 |
| H13 | -1.682 | -0.526 | 1.029 | 0.617 | -1.353 | 2.763 |
| H14 | -2.604 | -0.563 | 3.008 | 2.311 | -1.302 | -0.218 |
| H15 | 0.384 | 0.098 | 2.306 | 1.307 | -2.537 | 0.852 |
| H16 | 0.157 | 0.306 | 1.204 | -0.839 | -0.154 | -2.732 |
| H17 | 1.532 | 1.116 | -1.129 | -1.914 | -0.295 | -1.243 |
| H18 | -2.059 | 1.964 | -1.688 | 0.342 | 1.915 | -0.304 |
| H19 | -0.242 | -1.567 | -0.448 | -0.538 | 3.449 | -0.847 |